Conformers of CC(=O)NC[C@@H](C)[C@@H]1CS[C@H](Br)CN(C=O)[C@H]1[N+](=O)[O-] (calculated, gas phase, atoms numbered as in the SMILES, hydrogens last, machine-learned potential, ±0.4 kJ/mol)

conformer: shape, relative energy (kJ/mol)
- 1: C1-C2-N4-C5 -179°; C2-N4-C5-C6 -113°; N4-C5-C6-C7 -67°; C5-C6-C8-C9 177°; C13-N14-C15-O16 -8°, 0.00
- 2: C1-C2-N4-C5 -180°; C2-N4-C5-C6 -81°; N4-C5-C6-C7 174°; C5-C6-C8-C9 -68°; C13-N14-C15-O16 175°, 4.25
- 3: C1-C2-N4-C5 179°; C2-N4-C5-C6 80°; N4-C5-C6-C7 88°; C5-C6-C8-C9 -157°; C13-N14-C15-O16 0°, 17.18
- 4: C1-C2-N4-C5 174°; C2-N4-C5-C6 113°; N4-C5-C6-C7 168°; C5-C6-C8-C9 93°; C13-N14-C15-O16 -7°, 21.33
- 5: C1-C2-N4-C5 178°; C2-N4-C5-C6 -71°; N4-C5-C6-C7 178°; C5-C6-C8-C9 -61°; C13-N14-C15-O16 -2°, 25.17